**Vibrations, computed (isolated molecules, harmonic)**

CS(=O)(=O)C/N=C/CCl, C4H8ClNO2S:

Vibrational wavenumbers, cm⁻¹: 30, 61, 84, 92, 184, 215, 260, 298, 322, 348, 419, 469, 520, 547, 703, 755, 796, 868, 943, 975, 996, 1002, 1072, 1114, 1172, 1202, 1227, 1282, 1294, 1352, 1381, 1399, 1457, 1465, 1474, 1478, 1718, 3025, 3064, 3065, 3092, 3130, 3172, 3172, 3180
Zero-point energy: 79.9 kcal/mol
Entropy at 298.15 K (vibrations below 60 cm^-1 counted as 60): 429.0 J/(mol K)
Rotational constants (GHz): 3.574, 0.434, 0.431

CC(=O)O[C@@H](Br)CCN(C)C, C7H14BrNO2:

Vibrational wavenumbers, cm⁻¹: 28, 48, 52, 68, 91, 93, 171, 178, 233, 253, 290, 310, 332, 395, 421, 434, 457, 534, 598, 649, 722, 792, 873, 906, 976, 990, 1043, 1069, 1070, 1086, 1096, 1122, 1135, 1185, 1189, 1239, 1251, 1293, 1310, 1317, 1371, 1402, 1411, 1418, 1444, 1471, 1480, 1483, 1487, 1495, 1501, 1509, 1512, 1519, 1826, 2924, 2938, 2943, 3066, 3070, 3078, 3082, 3088, 3119, 3126, 3133, 3142, 3170, 3183
Zero-point energy: 132.5 kcal/mol
Entropy at 298.15 K (vibrations below 60 cm^-1 counted as 60): 493.8 J/(mol K)
Rotational constants (GHz): 0.912, 0.517, 0.379